## Computed geometry (isolated molecules, Å, at the energy minimum)

45
C13H22BrN3O4S2
H 1.5274 1.3574 1.4276
C -1.8605 -1.3670 -0.3823
H 1.2116 1.3146 -1.3883
C 2.9941 0.0252 -0.7560
H 3.2961 -1.8630 0.8842
H -1.7417 -3.4890 1.3924
C -2.8179 -2.2034 0.4622
H -3.0064 -1.7167 1.4231
C -0.0447 0.1305 2.1609
S -0.1553 0.0029 3.8747
N 1.8998 -0.6733 -0.0827
C -0.3602 -1.0705 1.5984
H 0.1312 2.0906 -4.2811
H -0.1189 -2.4607 0.0556
H -0.8101 -2.2543 4.5829
S -0.7813 1.2393 -2.4800
H 2.9267 1.1031 -0.6265
H 0.3922 0.4200 -4.1852
H -3.7691 -2.2645 -0.0640
H 0.2042 2.2334 2.1684
O -2.3723 -3.5310 0.6631
C 0.2957 0.8544 -1.0359
N 0.3332 1.2980 -3.6867
O 0.3564 3.0360 -0.1483
H 2.4122 -2.7030 -0.4087
H 1.6402 -2.3671 1.1562
C -0.5209 4.0809 0.2250
H -0.0118 5.0125 -0.0026
H -1.4467 4.0220 -0.3470
C -0.1452 1.7464 0.1536
Br 0.7554 -1.7144 -2.5060
O -1.2241 2.5868 -2.3056
H -1.8728 -1.7314 -1.4053
O -1.7494 0.2252 -2.7264
C 0.4414 1.3876 1.5209
H 3.9272 -0.2970 -0.3050
C 2.3263 -1.9811 0.4101
H -1.2382 1.7683 0.2170
C -0.4177 -1.4157 0.1325
H -0.7452 4.0547 1.2958
H -2.2380 -0.3438 -0.3976
C -0.6025 -1.6419 3.7196
N -0.6707 -2.0759 2.4951
C 0.6283 -0.6131 -0.6744
H 3.0219 -0.2121 -1.8239

Structure: CO[C@@H]1Cc2scnc2[C@@H](CCO)[C@](Br)(N(C)C)[C@H]1S(N)(=O)=O

19
C9H6BrF3
C -2.1784 -0.1029 0.6098
Br 2.8659 -0.7178 -2.8526
C 0.4903 0.4830 1.7354
C 1.3191 -0.5155 -1.7928
F -2.2949 1.1199 1.1415
C -0.9306 -0.2422 -0.2181
H 2.2220 1.6738 1.4733
H 1.5521 1.5648 3.1898
H -0.0137 -1.0919 -3.3757
H 2.4376 0.0462 -0.0592
F -2.1986 -0.9733 1.6321
H -0.2499 0.1505 2.4492
H -2.0255 -0.8432 -1.9559
C -1.0488 -0.6414 -1.5442
C 1.4795 1.2771 2.1519
C 0.3275 0.0375 0.3399
C 1.4539 -0.1203 -0.4717
C 0.0756 -0.7795 -2.3467
F -3.2834 -0.3248 -0.1058

Structure: C=Cc1cc(Br)ccc1C(F)(F)F

19
C9H6F2O2
H 2.9795 -1.8307 1.2356
C -2.8115 1.2826 -0.0345
H -1.5700 -1.7160 -0.9291
C 3.2708 -1.2706 0.3463
C -0.4575 1.2275 0.3322
H 0.4504 1.7130 0.6506
O 0.8033 -2.0891 -0.4423
C 2.1944 -0.2626 -0.0012
F 4.4521 -0.6231 0.5792
F -3.9706 1.9472 0.0175
H 3.3922 -1.9740 -0.4764
H -3.7403 -0.4673 -0.8404
C -1.6113 -0.6992 -0.5669
C -1.6609 1.9176 0.3953
C -0.4250 -0.0846 -0.1489
H -1.7136 2.9306 0.7640
C 0.8102 -0.8940 -0.2077
C -2.8139 -0.0171 -0.5176
O 2.4215 0.9097 -0.1558

Structure: O=C(CF)C(=O)c1ccc(F)cc1

18
C5H11NO
H -3.3826 -1.2446 2.1224
C 1.3364 0.0774 -0.8036
H -2.1254 -2.4291 1.4667
C 2.2948 1.2194 -0.5358
N 0.1713 0.2330 0.0594
H 2.6806 1.1413 0.4884
H -0.5946 -1.7413 -0.2305
H 0.4456 0.0819 1.0237
C -2.0639 -0.4838 0.6636
C -2.5491 -1.4330 1.4617
H 0.9922 0.1365 -1.8374
H 0.7709 2.3511 -0.3756
O 1.6584 2.4638 -0.7347
H -1.2185 -0.4787 -1.2920
H 1.8455 -0.8867 -0.6719
H 3.1436 1.1718 -1.2157
H -2.4938 0.5109 0.6761
C -0.9115 -0.6900 -0.2649

Structure: C=CCNCCO

20
C6H11NOS
H -0.2522 -2.5633 -0.7626
H -1.6899 -0.6468 -1.0799
C 0.0603 -1.6303 -0.2987
H -1.2520 1.4715 -0.0785
C -0.5308 0.6795 0.1225
C -0.6276 -0.4295 -0.9451
H -1.0569 -2.2659 1.4673
H 1.2396 0.0147 -2.3326
C 0.8653 1.2687 0.1717
N 1.0162 2.4623 -0.4672
C -0.8485 -0.0952 1.4074
H 0.5729 -1.7024 1.8098
C -0.3044 -1.5281 1.1933
H -0.4133 0.3831 2.2813
H 1.9586 2.7912 -0.5859
H 0.3381 2.7381 -1.1536
S -0.0689 -0.0213 -2.6168
H -1.9302 -0.1163 1.5397
O 1.7858 0.7229 0.7543
H 1.1378 -1.5329 -0.4262

Structure: NC(=O)[C@@H]1CCC[C@@H]1S

20
C6H11NOS
H -0.6084 3.0658 -1.8862
H 0.3885 -2.3461 0.2115
C 1.0092 -1.4707 0.4206
H -1.4539 -0.1913 -0.6837
S 0.7298 -0.8890 -2.3328
H 0.4853 -1.5303 2.5508
N -0.7671 2.1010 -1.6564
H -0.2357 -1.8110 -2.2255
C -0.6365 0.2452 -0.1081
C -0.7451 -0.1363 1.3797
C 0.5824 -0.8205 1.7317
C -0.6378 1.7465 -0.3486
O -0.5226 2.5655 0.5427
H 2.0521 -1.7797 0.3868
H 1.4862 0.3828 -0.5413
H -0.6416 1.4071 -2.3738
H -0.9366 0.7440 1.9874
C 0.7011 -0.3760 -0.5958
H -1.5703 -0.8345 1.5166
H 1.3210 -0.0724 2.0245

Structure: NC(=O)[C@@H]1CCC[C@H]1S